Bond dissociation enthalpies, calculated (gas phase, 298.15 K, some bonds left out, machine-learned potential, ±1.9 kJ/mol):

C1COCOC1:

bond: radicals formed; bond dissociation enthalpy (kJ/mol)
- C-H: [CH]1OCCCO1 + hydrogen atom ([H]); 401
- C-H: [CH]1CCOCO1 + hydrogen atom ([H]); 403
- C-H: [CH]1COCOC1 + hydrogen atom ([H]); 426

C#CCN=CCCO:

- C-N: C#C[CH2] + [N]=CCCO; 264
- C-C: C#CCN=C[CH2] + [CH2]O; 331
- C-H: C#C[CH]N=CCCO + hydrogen atom ([H]); 336
- C-H: C#CCN=C[CH]CO + hydrogen atom ([H]); 376
- C-C: [CH]=NCC#C + [CH2]CO; 394
- C-H: C#CCN=CC[CH]O + hydrogen atom ([H]); 397
- C-O: C#CCN=CC[CH2] + hydroxyl radical ([OH]); 407
- C-H: C#CCN=[C]CCO + hydrogen atom ([H]); 409
- O-H: C#CCN=CCC[O] + hydrogen atom ([H]); 451
- C-C: [C]#C + [CH2]N=CCCO; 466
- C-H: [C]#CCN=CCCO + hydrogen atom ([H]); 559

C=CC1CCN(CC)C1:

- C-N: C=CC1CC[N]C1 + ethyl radical ([CH2]C); 324
- C-C: [CH2]N1CCC(C=C)C1 + methyl radical ([CH3]); 341
- C-H: C=C[C]1CCN(CC)C1 + hydrogen atom ([H]); 343
- C-H: C=CC1C[CH]N(CC)C1 + hydrogen atom ([H]); 379
- C-H: C=CC1[CH]N(CC)CC1 + hydrogen atom ([H]); 380
- C-H: C=CC1CCN([CH]C)C1 + hydrogen atom ([H]); 384
- C-H: C=CC1[CH]CN(CC)C1 + hydrogen atom ([H]); 408
- C-C: vinyl radical ([CH]=C) + CCN1C[CH]CC1; 411
- C-H: [CH2]CN1CCC(C=C)C1 + hydrogen atom ([H]); 425
- C-H: C=[C]C1CCN(CC)C1 + hydrogen atom ([H]); 452
- C-H: [CH]=CC1CCN(CC)C1 + hydrogen atom ([H]); 466

O=[N+]([O-])OCCCl:

- N-O: O=[N+][O-] + [O]CCCl; 168
- C-O: [O][N+](=O)[O-] + [CH2]CCl; 338
- C-Cl: [CH2]CO[N+](=O)[O-] + chlorine atom ([Cl]); 349
- C-C: [CH2]O[N+](=O)[O-] + [CH2]Cl; 365
- C-H: O=[N+]([O-])OC[CH]Cl + hydrogen atom ([H]); 407

CP(C)C1COC1=O:

- C-P: C[P]C + O=C1[CH]CO1; 312
- C-P: methyl radical ([CH3]) + C[P]C1COC1=O; 314
- C-H: CP(C)[C]1COC1=O + hydrogen atom ([H]); 392
- C-H: [CH2]P(C)C1COC1=O + hydrogen atom ([H]); 413
- C-H: CP(C)C1[CH]OC1=O + hydrogen atom ([H]); 422

C#CCC=C(C)O:

- C-H: C#C[CH]C=C(C)O + hydrogen atom ([H]); 314
- O-H: C#CCC=C(C)[O] + hydrogen atom ([H]); 347
- C-H: C#CCC=C([CH2])O + hydrogen atom ([H]); 376
- C-C: C#C[CH2] + [CH]=C(C)O; 383
- C-C: C#CCC=[C]O + methyl radical ([CH3]); 435
- C-C: [C]#C + [CH2]C=C(C)O; 456
- C-O: C#CCC=[C]C + hydroxyl radical ([OH]); 462
- C-H: C#CC[C]=C(C)O + hydrogen atom ([H]); 470
- C-H: [C]#CCC=C(C)O + hydrogen atom ([H]); 558

BCc1ccc(N)cc1:

- C-H: B[CH]c1ccc(N)cc1 + hydrogen atom ([H]); 328
- N-H: BCc1ccc([NH])cc1 + hydrogen atom ([H]); 379
- C-B: [BH2] + [CH2]c1ccc(N)cc1; 384
- C-C: B[CH2] + Nc1cc[c]cc1; 403
- B-H: [BH]Cc1ccc(N)cc1 + hydrogen atom ([H]); 438
- C-N: BCc1cc[c]cc1 + amino radical ([NH2]); 439
- C-H: BCc1[c]cc(N)cc1 + hydrogen atom ([H]); 472
- C-H: BCc1c[c]c(N)cc1 + hydrogen atom ([H]); 474

CP(C)C(=C=O)CCN:

- C-P: methyl radical ([CH3]) + C[P]C(=C=O)CCN; 286
- C-C: [CH2]C(=C=O)P(C)C + [CH2]N; 304
- C-P: C[P]C + NCC[C]=C=O; 328
- C-C: CP(C)[C]=C=O + [CH2]CN; 334
- C-N: [CH2]CC(=C=O)P(C)C + amino radical ([NH2]); 365
- C-H: CP(C)C(=C=O)[CH]CN + hydrogen atom ([H]); 367
- C-H: CP(C)C(=C=O)C[CH]N + hydrogen atom ([H]); 388
- C-H: [CH2]P(C)C(=C=O)CCN + hydrogen atom ([H]); 408
- N-H: CP(C)C(=C=O)CC[NH] + hydrogen atom ([H]); 420